**Bond lengths and angles, computed (isolated molecules, atoms numbered as in the SMILES, hydrogens last)**

**COc1ccc2c(c1C(C)=O)C[C@@H](S(C)(=O)=O)[C@]2(F)C(C)=O**

| bond | length (Å) |
| --- | --- |
| C1-O2 | 1.418 |
| O2-C3 | 1.355 |
| C3:C4 | 1.398 |
| C4:C5 | 1.388 |
| C5:C6 | 1.384 |
| C6:C7 | 1.392 |
| C7:C8 | 1.396 |
| C8-C9 | 1.499 |
| C9-C10 | 1.505 |
| C9=O11 | 1.216 |
| C7-C12 | 1.508 |
| C12-C13 | 1.535 |
| C13-S14 | 1.782 |
| S14-C15 | 1.765 |
| S14=O16 | 1.437 |
| S14=O17 | 1.433 |
| C13-C18 | 1.533 |
| C18-F19 | 1.404 |
| C18-C20 | 1.532 |
| C20-C21 | 1.496 |
| C20=O22 | 1.208 |
| C8:C3 | 1.409 |
| C18-C6 | 1.501 |

| angle | value (degrees) |
| --- | --- |
| C1-O2-C3 | 117.9 |
| O2-C3-C4 | 122.5 |
| O2-C3-C8 | 116.4 |
| C4-C3-C8 | 121.1 |
| C3-C4-C5 | 120.2 |
| C4-C5-C6 | 119.1 |
| C5-C6-C7 | 121.0 |
| C5-C6-C18 | 127.9 |
| C7-C6-C18 | 111.0 |
| C6-C7-C8 | 121.0 |
| C6-C7-C12 | 110.6 |
| C8-C7-C12 | 128.4 |
| C7-C8-C9 | 118.6 |
| C7-C8-C3 | 117.5 |

**COc1ccc2c(n1)C[C@@H](Br)CC2**

| bond | length (Å) |
| --- | --- |
| C1-O2 | 1.424 |
| O2-C3 | 1.347 |
| C3:C4 | 1.403 |
| C4:C5 | 1.374 |
| C5:C6 | 1.403 |
| C6:C7 | 1.385 |
| C7:N8 | 1.350 |
| C7-C9 | 1.505 |
| C9-C10 | 1.515 |
| C10-Br11 | 1.966 |
| C10-C12 | 1.517 |
| C12-C13 | 1.522 |
| N8:C3 | 1.315 |
| C13-C6 | 1.507 |

| angle | value (degrees) |
| --- | --- |
| C1-O2-C3 | 116.1 |
| O2-C3-C4 | 116.5 |
| O2-C3-N8 | 119.7 |
| C4-C3-N8 | 123.8 |
| C3-C4-C5 | 117.2 |
| C4-C5-C6 | 120.5 |
| C5-C6-C7 | 117.1 |
| C5-C6-C13 | 120.7 |
| C7-C6-C13 | 122.2 |
| C6-C7-N8 | 123.2 |
| C6-C7-C9 | 122.1 |
| N8-C7-C9 | 114.7 |
| C7-N8-C3 | 118.2 |
| C7-C9-C10 | 113.5 |

**COc1ccc2c[nH]cc2c1**

| bond | length (Å) |
| --- | --- |
| C1-O2 | 1.411 |
| O2-C3 | 1.364 |
| C3:C4 | 1.433 |
| C4:C5 | 1.361 |
| C5:C6 | 1.422 |
| C6:C7 | 1.387 |
| C7:N8 | 1.362 |
| N8:C9 | 1.369 |
| C9:C10 | 1.386 |
| C10:C11 | 1.426 |
| C11:C3 | 1.367 |
| C10:C6 | 1.436 |

| angle | value (degrees) |
| --- | --- |
| C1-O2-C3 | 116.3 |
| O2-C3-C4 | 113.2 |
| O2-C3-C11 | 124.9 |
| C4-C3-C11 | 121.9 |
| C3-C4-C5 | 121.4 |
| C4-C5-C6 | 118.8 |
| C5-C6-C7 | 133.0 |
| C5-C6-C10 | 119.6 |
| C7-C6-C10 | 107.4 |
| C6-C7-N8 | 106.9 |
| C7-N8-C9 | 111.6 |
| N8-C9-C10 | 107.0 |
| C9-C10-C11 | 132.3 |
| C9-C10-C6 | 107.1 |

**COc1ccc2cc(O)ccc2c1C(F)(F)F**

| bond | length (Å) |
| --- | --- |
| C1-O2 | 1.415 |
| O2-C3 | 1.354 |
| C3:C4 | 1.416 |
| C4:C5 | 1.366 |
| C5:C6 | 1.411 |
| C6:C7 | 1.417 |
| C7:C8 | 1.367 |
| C8-O9 | 1.363 |
| C8:C10 | 1.410 |
| C10:C11 | 1.368 |
| C11:C12 | 1.424 |
| C12:C13 | 1.431 |
| C13-C14 | 1.508 |
| C14-F15 | 1.347 |
| C14-F16 | 1.325 |
| C14-F17 | 1.347 |
| C13:C3 | 1.388 |
| C12:C6 | 1.418 |

| angle | value (degrees) |
| --- | --- |
| C1-O2-C3 | 118.3 |
| O2-C3-C4 | 121.1 |
| O2-C3-C13 | 119.2 |
| C4-C3-C13 | 119.7 |
| C3-C4-C5 | 120.8 |
| C4-C5-C6 | 121.3 |
| C5-C6-C7 | 120.5 |
| C5-C6-C12 | 118.8 |
| C7-C6-C12 | 120.7 |
| C6-C7-C8 | 120.3 |
| C7-C8-O9 | 123.9 |
| C7-C8-C10 | 119.9 |
| O9-C8-C10 | 116.2 |
| C8-C10-C11 | 120.7 |

**COc1ccc2ccc(CN)c(CO)c2c1**

| bond | length (Å) |
| --- | --- |
| C1-O2 | 1.415 |
| O2-C3 | 1.358 |
| C3:C4 | 1.417 |
| C4:C5 | 1.363 |
| C5:C6 | 1.420 |
| C6:C7 | 1.410 |
| C7:C8 | 1.370 |
| C8:C9 | 1.412 |
| C9-C10 | 1.507 |
| C10-N11 | 1.474 |
| C9:C12 | 1.387 |
| C12-C13 | 1.508 |
| C13-O14 | 1.418 |
| C12:C15 | 1.426 |
| C15:C16 | 1.424 |
| C16:C3 | 1.372 |
| C15:C6 | 1.419 |

| angle | value (degrees) |
| --- | --- |
| C1-O2-C3 | 116.7 |
| O2-C3-C4 | 114.3 |
| O2-C3-C16 | 124.8 |
| C4-C3-C16 | 120.9 |
| C3-C4-C5 | 119.7 |
| C4-C5-C6 | 121.1 |
| C5-C6-C7 | 121.2 |
| C5-C6-C15 | 119.2 |
| C7-C6-C15 | 119.6 |
| C6-C7-C8 | 120.3 |
| C7-C8-C9 | 120.8 |
| C8-C9-C10 | 118.3 |
| C8-C9-C12 | 120.3 |
| C10-C9-C12 | 121.3 |

**COc1ccc2ccc(CN)cc2c1C(F)(F)F**

| bond | length (Å) |
| --- | --- |
| C1-O2 | 1.416 |
| O2-C3 | 1.353 |
| C3:C4 | 1.416 |
| C4:C5 | 1.366 |
| C5:C6 | 1.409 |
| C6:C7 | 1.418 |
| C7:C8 | 1.365 |
| C8:C9 | 1.416 |
| C9-C10 | 1.505 |
| C10-N11 | 1.463 |
| C9:C12 | 1.372 |
| C12:C13 | 1.424 |
| C13:C14 | 1.431 |
| C14-C15 | 1.508 |
| C15-F16 | 1.348 |
| C15-F17 | 1.325 |
| C15-F18 | 1.347 |
| C14:C3 | 1.389 |
| C13:C6 | 1.418 |

| angle | value (degrees) |
| --- | --- |
| C1-O2-C3 | 118.4 |
| O2-C3-C4 | 121.0 |
| O2-C3-C14 | 119.1 |
| C4-C3-C14 | 119.9 |
| C3-C4-C5 | 120.5 |
| C4-C5-C6 | 121.3 |
| C5-C6-C7 | 120.8 |
| C5-C6-C13 | 119.1 |
| C7-C6-C13 | 120.1 |
| C6-C7-C8 | 120.9 |
| C7-C8-C9 | 119.8 |
| C8-C9-C10 | 119.3 |
| C8-C9-C12 | 120.2 |
| C10-C9-C12 | 120.6 |